Calculated positions (Å), relaxed molecules. Atoms in the order of the SMILES, hydrogens last

atom x y z
C1 1.313 2.464 -1.945
C2 0.813 1.537 -1.117
C3 -0.320 0.712 -1.475
C4 -0.872 -0.239 -0.691
C5 -2.030 -0.981 -1.229
O6 -2.621 -1.854 -0.637
C7 -0.377 -0.569 0.656
C8 0.577 -1.486 1.003
C9 0.793 -1.552 2.407
C10 -0.007 -0.687 3.096
S11 -1.021 0.207 2.049
H12 2.159 3.072 -1.664
H13 0.881 2.631 -2.924
H14 1.254 1.379 -0.142
H15 -0.756 0.873 -2.458
H16 -2.333 -0.676 -2.248
H17 1.096 -2.091 0.276
H18 1.504 -2.211 2.879
H19 -0.053 -0.527 4.160

SMILES: C=C/C=C(/C=O)c1cccs1

---

atom x y z
C1 -1.423 2.607 1.368
C2 -1.931 1.719 0.515
C3 -1.964 0.237 0.762
C4 -1.050 -0.441 -0.239
O5 -1.470 -0.815 -1.316
C6 0.398 -0.589 0.155
C7 1.292 -0.945 -1.019
O8 0.948 -2.193 -1.586
C9 2.736 -1.088 -0.595
F10 3.180 0.111 -0.055
H11 -1.018 2.300 2.323
H12 -1.409 3.661 1.135
H13 -2.331 2.050 -0.436
H14 -2.970 -0.153 0.611
H15 -1.633 0.023 1.778
H16 0.451 -1.378 0.913
H17 0.731 0.334 0.632
H18 1.226 -0.149 -1.768
H19 0.040 -2.097 -1.892
H20 2.836 -1.862 0.165
H21 3.359 -1.333 -1.452

SMILES: C=CCC(=O)C[C@H](O)CF

---

atom x y z
C1 0.389 -3.490 1.235
C2 0.098 -2.261 0.798
C3 -0.037 -1.093 1.684
N4 -0.080 -1.346 3.002
C5 -0.266 -0.335 3.842
C6 -0.438 0.983 3.428
C7 -0.375 1.249 2.071
C8 -0.153 0.211 1.166
C9 -0.046 0.519 -0.278
C10 -1.036 1.264 -0.921
C11 -0.936 1.585 -2.267
C12 0.169 1.173 -3.013
N13 0.302 1.543 -4.352
C14 1.171 0.441 -2.374
C15 1.061 0.119 -1.030
H16 0.456 -4.317 0.544
H17 0.556 -3.676 2.286
H18 -0.065 -2.090 -0.257
H19 -0.287 -0.588 4.894
H20 -0.602 1.768 4.151
H21 -0.473 2.261 1.702
H22 -1.909 1.580 -0.364
H23 -1.720 2.158 -2.745
H24 0.889 0.931 -4.895
H25 -0.569 1.726 -4.821
H26 2.045 0.130 -2.933
H27 1.853 -0.443 -0.552

SMILES: C=Cc1ncccc1-c1ccc(N)cc1

---

atom x y z
O1 0.151 2.816 0.071
C2 0.051 1.470 0.143
C3 -0.521 0.765 1.129
C4 -1.163 1.300 2.352
F5 -0.418 1.025 3.458
F6 -1.289 2.671 2.312
C7 0.690 0.849 -1.067
C8 0.561 -0.624 -1.164
C9 1.407 -1.651 -0.900
C10 0.675 -2.856 -1.155
C11 -0.557 -2.465 -1.553
O12 -0.649 -1.107 -1.567
H13 -0.269 3.202 0.846
H14 -0.520 -0.312 1.047
H15 -2.160 0.902 2.531
H16 1.747 1.116 -1.060
H17 0.254 1.323 -1.949
H18 2.426 -1.560 -0.565
H19 1.022 -3.869 -1.056
H20 -1.440 -2.996 -1.857

SMILES: O/C(=C\C(F)F)Cc1ccco1

---

atom x y z
C1 -2.983 0.386 1.198
C2 -2.808 -0.825 0.328
O3 -3.715 -1.321 -0.300
C4 -1.427 -1.465 0.276
N5 -0.369 -0.517 0.554
C6 0.555 -0.461 -0.295
O7 1.575 0.427 -0.072
C8 2.587 0.463 -0.998
C9 3.595 1.494 -0.608
O10 2.623 -0.241 -1.967
H11 -4.037 0.636 1.261
H12 -2.564 0.202 2.186
H13 -2.420 1.218 0.776
H14 -1.330 -1.979 -0.684
H15 -1.420 -2.222 1.066
H16 0.649 -1.043 -1.207
H17 3.956 1.289 0.397
H18 4.414 1.481 -1.317
H19 3.121 2.473 -0.595

SMILES: CC(=O)C/N=C/OC(C)=O

---

atom x y z
N1 5.927 -0.960 -0.519
C2 4.784 -0.916 -0.333
C3 3.370 -0.859 -0.107
C4 2.878 -0.556 1.164
C5 1.509 -0.497 1.379
C6 0.620 -0.739 0.332
C7 -0.846 -0.637 0.525
N8 -1.335 -0.395 1.892
C9 -1.483 0.653 0.878
C10 -2.836 0.998 0.323
C11 -2.746 1.684 -1.025
O12 -2.187 0.760 -1.949
C13 1.120 -1.046 -0.935
C14 2.486 -1.107 -1.159
H15 3.570 -0.371 1.973
H16 1.111 -0.275 2.358
H17 -1.438 -1.280 -0.114
H18 -2.219 -0.873 2.022
H19 -0.817 1.493 1.042
H20 -3.428 0.085 0.216
H21 -3.366 1.655 1.016
H22 -2.117 2.576 -0.945
H23 -3.741 1.996 -1.347
H24 -2.119 1.188 -2.803
H25 0.430 -1.230 -1.747
H26 2.874 -1.344 -2.139

SMILES: N#Cc1ccc([C@H]2N[C@@H]2CCO)cc1